Electron affinities of radicals, computed (gas phase, 298.15 K, ±0.5 kcal/mol)

radical: anion, electron affinity (kcal/mol)
C[Si](C)(C)C[NH]: C[Si](C)(C)C[NH-], 15.5
COc1ncc([NH])nn1: COc1ncc([NH-])nn1, 55.2
CCC[N]C(=O)CC=O: CCC[N-]C(=O)CC=O, 71.8
CCCNC(=O)[CH]C=O: CCCNC(=O)[CH-]C=O, 66.1
O=C1[CH]C(CF)C(=O)N1: O=C1[CH-]C(CF)C(=O)N1, 55.1
O=C1C[C](CF)C(=O)N1: O=C1C[C-](CF)C(=O)N1, 58.4
O=C1CC(CF)C(=O)[N]1: O=C1CC(CF)C(=O)[N-]1, 99.2
CCN(C)C=CC([O])=O: CCN(C)C=CC(=O)[O-], 70.6
[C]#Cc1nc(CC)cs1: [C-]#Cc1nc(CC)cs1, 80.6
O=C(C[N+](=O)[O-])OC[S]: O=C(C[N+](=O)[O-])OC[S-], 68.4